## Calculated bonds broken and formed (isolated molecules, 298.15 K, bond dissociation enthalpies in kJ/mol, ±2 kJ/mol)

NS(=O)(=O)c1cccs1 + CCl -> C + NS(=O)(=O)c1cc(Cl)cs1; broken H-C in NS(=O)(=O)c1cccs1 485, C-Cl in CCl 350; formed H-C in C 438, C-Cl in NS(=O)(=O)c1cc(Cl)cs1 408; ΔH 835 - 846 = -11 kJ/mol